Bonds broken and formed (calculated, gas phase, 298.15 K, bond dissociation enthalpies in kJ/mol, ±2 kJ/mol)

C#CCNCC=O + chloromethane (CCl) -> methane (C) + C#CCNC(Cl)C=O: ΔH -26.5 kJ/mol
  broken: H-C in C#CCNCC=O 317.5, C-Cl in chloromethane (CCl) 349.7
  formed: H-C in methane (C) 438.0, C-Cl in C#CCNC(Cl)C=O 255.7

C#CCNCCC + chlorine (ClCl) -> C#CCNCCCl + chloromethane (CCl): ΔH -91.0 kJ/mol
  broken: C-C in C#CCNCCC 374.5, Cl-Cl in chlorine (ClCl) 242.0
  formed: C-Cl in C#CCNCCCl 357.8, C-Cl in chloromethane (CCl) 349.7